Bonds broken and formed, computed (isolated molecules, 298.15 K, bond dissociation enthalpies in kcal/mol, machine-learned potential, ±0.5 kcal/mol)

CC(C)C=CCCO + C -> CCCO + C=CC(C)C
Broken: C-C in CC(C)C=CCCO 102.3, C-H in C 104.7
Formed: C-C in CCCO 89.7, C-H in C=CC(C)C 111.0
ΔH = 207.0 - 200.7 = 6.3 kcal/mol

c1ncc2snnc2n1 + ClCl -> Clc1ncc2snnc2n1 + Cl
Broken: C-H in c1ncc2snnc2n1 110.3, Cl-Cl in ClCl 57.8
Formed: C-Cl in Clc1ncc2snnc2n1 93.4, H-Cl in Cl 103.0
ΔH = 168.1 - 196.4 = -28.3 kcal/mol